Reaction enthalpies from bond strengths, calculated (isolated molecules, 298.15 K, bond dissociation enthalpies in kJ/mol, ±1.7 kJ/mol):

O=NCCO + hydrogen ([H][H]) → methanol (CO) + CN=O
Broken: C-C in O=NCCO 241.8, H-H in hydrogen ([H][H]) 435.4
Formed: C-H in methanol (CO) 401.6, C-H in CN=O 299.2
ΔH = 677.2 - 700.8 = -23.6 kJ/mol